# Tautomeric equilibria (calculated, gas phase, 298.15 K, machine-learned potential, ±1.5 kJ/mol)

{"tautomer_a": "NC(=O)C1CCCO1", "tautomer_b": "N=C(O)C1CCCO1", "delta_h_a_to_b_kj_per_mol": 52.2, "delta_g_a_to_b_kj_per_mol": 53.7, "b_at_equilibrium": "<1"}
{"tautomer_a": "NC(=O)C1CCCO1", "tautomer_b": "NC(O)=C1CCCO1", "delta_h_a_to_b_kj_per_mol": 108.2, "delta_g_a_to_b_kj_per_mol": 106.5, "b_at_equilibrium": "<1"}